**Tautomeric equilibria, computed (isolated molecules, 298.15 K, ±0.018 eV)**

tautomer A              tautomer B              ΔH (A to B) (eV)  ΔG (A to B) (eV)  B at equilibrium (%)
CC(O)=C1CCNN1           CC(=O)C1CCNN1           -0.332            -0.344            >99
C=C(O)C1CCNN1           CC(=O)C1CCNN1           -0.538            -0.557            >99
CC(O)=C1CCSC1           CC(=O)C1CCSC1           -0.466            -0.448            >99
C=C(O)C1CCSC1           CC(=O)C1CCSC1           -0.494            -0.494            >99
C=C(O)C1CCSCC1          CC(=O)C1CCSCC1          -0.475            -0.503            >99
CC(O)=C1CCSCC1          CC(=O)C1CCSCC1          -0.482            -0.481            >99
C=C(O)C1CNC(N)N1        CC(=O)C1CNC(N)N1        -0.419            -0.480            >99
CC(O)=C1CNC(N)N1        CC(=O)C1CNC(N)N1        -0.402            -0.404            >99
C=C(O)C1CNC2(NO)CCNC12  CC(=O)C1CNC2(NO)CCNC12  -0.489            -0.565            >99
CC(O)=C1CNC2(NO)CCNC12  CC(=O)C1CNC2(NO)CCNC12  -0.457            -0.476            >99